# Proton affinities, computed (gas phase, 298.15 K, ±0.02 eV)

## O=CN1CCC(C2CC2)C1

ion formed	atom	proton affinity (eV)
[OH+]=CN1CCC(C2CC2)C1	O	9.461

## CNc1ncc(C)[nH]1

ion formed	atom	proton affinity (eV)
CNc1[nH]c(C)c[nH+]1	N	10.347
C[NH2+]c1ncc(C)[nH]1	N	9.202

## CC(=O)NCSCC(F)(F)F

ion formed	atom	proton affinity (eV)
CC(=[OH+])NCSCC(F)(F)F	O	9.130
CC(=O)NC[SH+]CC(F)(F)F	S	8.428

## CCc1cc(N)cc(Br)c1

ion formed	atom	proton affinity (eV)
CCc1cc([NH3+])cc(Br)c1	N	9.031